Binding of pairs of molecules, calculated (isolated molecules, best geometry found, against the relaxed molecules far apart, ±0.004 eV)

| pair | energy gained on contact (eV) |
| --- | --- |
| C#C[C@@H](Cl)CO with toluene (Cc1ccccc1) | 0.207 |
| O=C=NCBr with thiophene (c1ccsc1) | 0.354 |

16
O=C=NCBr and c1ccsc1, energy gained on contact 0.354 eV
O 1.7598 -2.2440 -1.0596
C 0.9621 -1.5416 -1.5397
N 0.1072 -0.9331 -2.1395
C -0.4149 0.3796 -2.0075
Br 0.9123 1.7531 -2.4269
H -0.7423 0.5884 -0.9948
H -1.2131 0.5248 -2.7222
C -0.3216 -0.8204 1.4603
C 0.8259 0.0075 1.3048
C 0.5153 1.3379 1.3374
S -1.1623 1.5893 1.5610
C -1.4706 -0.0947 1.6073
H -0.2923 -1.8990 1.4651
H 1.8289 -0.3677 1.1741
H 1.1797 2.1783 1.2322
H -2.4740 -0.4586 1.7480